**Calculated geometry (gas phase, Å, at the energy minimum)**

27
C13H12ClN
C -0.30 -0.63 3.11
C -1.44 -0.91 -2.14
H 2.77 -0.25 0.80
C -0.47 -0.57 1.73
H -0.70 -2.21 -0.67
C 0.20 1.13 -1.07
C 0.63 -0.43 0.88
N -1.82 2.21 0.22
H -2.20 -1.63 -2.45
H -0.18 2.19 -2.92
C 0.98 -0.55 3.64
H -1.47 0.22 -3.95
H -1.47 -0.62 1.32
C -0.11 1.16 -2.57
H 3.08 -0.36 3.25
C -0.62 -1.24 -1.15
C 2.09 -0.41 2.82
H -1.15 -0.73 3.77
H 1.41 -0.61 -1.07
Cl 1.20 -0.63 5.36
H -2.26 1.00 -2.60
H 0.73 0.69 -3.08
C -0.92 1.74 -0.33
C 1.90 -0.35 1.44
H 1.09 1.73 -0.85
C 0.45 -0.32 -0.61
C -1.39 0.39 -2.87
SMILES: N#C[C@@H]1CCC=C[C@@H]1c1ccc(Cl)cc1

31
C11H12F3O4P
H 2.53 1.83 3.86
O 0.10 -3.33 -3.29
P 2.22 0.05 2.25
C -1.68 0.98 -1.72
F -2.71 2.37 0.51
C -2.37 2.97 -0.62
H -2.65 0.49 -3.55
H -1.40 -1.64 -3.80
H 0.69 -1.90 0.63
O 1.28 -3.11 -1.41
C -1.22 -1.01 -2.95
H 2.20 -0.93 4.46
C -0.28 -1.39 -1.99
C -0.75 0.62 -0.75
H 1.50 -2.03 3.27
O -2.43 2.14 -1.69
H 0.84 1.77 3.28
H 0.54 -0.66 3.87
F -1.16 3.50 -0.45
C 0.45 -2.67 -2.17
H 2.12 2.47 2.26
C 1.54 -0.99 3.59
C 1.89 1.69 2.98
F -3.22 3.95 -0.85
H 0.64 -4.13 -3.30
C -1.92 0.18 -2.82
C -0.04 -0.57 -0.88
C 0.95 -0.93 0.20
H 1.95 -1.04 -0.23
H -0.55 1.24 0.11
O 0.95 0.07 1.20
SMILES: CP(C)OCc1cc(OC(F)(F)F)ccc1C(=O)O

21
C6H9FO5
C -0.22 1.86 0.43
C -1.50 3.62 -0.42
F -1.29 -3.74 0.63
O -0.21 3.11 -0.04
C 1.06 -0.78 0.26
C 1.19 1.45 0.81
H -2.16 3.62 0.44
H -0.75 -3.92 -1.30
O -1.19 1.17 0.54
H 1.22 -3.94 0.32
O 1.04 -1.99 0.79
H -1.92 2.99 -1.20
H -1.09 -2.26 -0.73
C -0.63 -3.22 -0.47
H 1.38 -2.83 -1.07
H 1.52 2.05 1.65
O 0.97 -0.51 -0.91
H 1.85 1.62 -0.04
C 0.83 -3.05 -0.16
H -1.32 4.62 -0.78
O 1.23 0.11 1.24
SMILES: COC(=O)COC(=O)OCCF

31
C16H13NS
H -2.23 5.10 -1.46
C 1.43 -1.81 0.37
C -1.87 1.24 -1.25
C 3.37 -2.55 2.16
H -0.09 4.01 -2.07
C -3.07 1.86 -0.90
H -3.91 1.26 -0.58
H -1.59 0.36 1.48
C -0.93 3.41 -1.74
C -0.80 2.03 -1.66
H 0.11 -0.29 3.13
H -2.67 -0.69 -0.85
C -0.75 -0.25 1.18
C -1.71 -0.26 -1.15
C 3.39 -2.91 0.79
H 4.16 -2.88 2.82
S 4.75 -3.89 0.23
C -0.65 -0.67 -0.17
H -1.47 -0.67 -2.13
N 2.47 -2.56 -0.08
H -4.14 3.71 -0.71
H 0.54 -1.76 -1.58
H 0.14 1.56 -1.92
C 1.31 -1.39 1.72
C 0.43 -1.43 -0.56
H 4.32 -3.93 -1.03
C -2.13 4.03 -1.40
H 2.27 -1.50 3.65
C 0.20 -0.61 2.10
C 2.32 -1.80 2.62
C -3.20 3.25 -0.98
SMILES: Sc1ccc2ccc(Cc3ccccc3)cc2n1

26
C11H12N2O
O -0.40 1.62 -1.63
C -0.82 0.32 -1.67
H -0.25 3.38 -0.69
C -0.74 2.43 -0.51
N 3.06 -1.79 4.55
H 0.11 -0.44 -4.65
C 0.12 -0.69 2.99
C -0.78 -0.38 1.98
H -0.14 -0.53 4.02
H -2.24 0.35 -0.06
C 0.02 0.27 -3.84
H -1.91 -1.22 -0.79
C -1.45 -0.29 -0.45
H -1.75 0.03 2.23
N -0.63 -0.38 -2.71
C 0.80 -1.12 0.32
C -0.45 -0.59 0.64
C 1.71 -1.43 1.33
H 1.06 -1.29 -0.71
H -0.37 2.00 0.42
H -1.81 2.58 -0.45
H 1.02 0.62 -3.57
H 2.68 -1.84 1.08
H -0.54 1.14 -4.18
C 1.37 -1.21 2.66
C 2.31 -1.53 3.70
SMILES: C/N=C(/Cc1ccc(C#N)cc1)OC